Enthalpies of isomers, computed (isolated molecules, 298.15 K)

C5H7BrF3NO2 (±2 kJ/mol)

isomer	relative enthalpy (kJ/mol)
CO/C(CBr)=N/COC(F)(F)F	134.8
NC(=O)CC[C@H](Br)OC(F)(F)F	0.0

C7H10N4O (±2 kJ/mol)

isomer	relative enthalpy (kJ/mol)
c1nnnc2c1NCCCOC2	125.6
CC(=O)CN(C)c1cnncn1	0.0

C4H7BO6 (±2 kJ/mol)

isomer	relative enthalpy (kJ/mol)
CC(=O)OOC(=O)CB(O)O	277.1
O=C(CO)OC(=O)CB(O)O	98.6
O=C(O)CC(=O)OCB(O)O	50.0
O=C(O)C[C@H](B(O)O)C(=O)O	0.0

C11H14F3N3O2 (±3 kJ/mol)

isomer	relative enthalpy (kJ/mol)
C=C(C)c1nc[nH]c1[C@](C)(C[N+](=O)[O-])CC(F)(F)F	54.8
CC(=O)/C=C/COc1c(C(C)C)nnn1C(F)(F)F	0.0

C9H10O3S (±1 kJ/mol)

isomer	relative enthalpy (kJ/mol)
CC(=O)O/C=C(/O)Cc1cccs1	11.4
CC(=O)O/C=C(\O)Cc1cccs1	0.0

C11H9N3O4 (±3 kJ/mol)

isomer	relative enthalpy (kJ/mol)
N#CCCC(=O)O/N=C/c1ccc([N+](=O)[O-])cc1	280.0
COC(=O)c1cc(-c2ccc([N+](=O)[O-])cc2)n[nH]1	130.5
COC(=O)c1nncc(Oc2ccc(O)cc2)n1	20.8
CC(=O)Nc1cccc(OC(=O)c2conn2)c1	0.0